Isomers, calculated (gas phase, 298.15 K)

C15H17N3O4S (±4 kJ/mol):

isomer	enthalpy above the lowest of these (kJ/mol)
O=C(O)N1CO[C@@H](O)C[C@@H](CSc2ncnc3ccccc23)C1	0
CC(=O)Nc1ccc2nc(S(=O)(=O)C3CCOCC3)ncc2c1	96
C[C@@H]([N+](=O)[O-])[C@](C)(CS(=O)(=O)c1ccccc1)c1ccnnc1	471

C12H13NO2 (±3 kJ/mol):

isomer	enthalpy above the lowest of these (kJ/mol)
CC(C)c1ccc2c(C(=O)O)c[nH]c2c1	0
CC(C)c1c[nH]c2cc(C(=O)O)ccc12	6
CCc1cc2cccc(OC(C)=O)c2[nH]1	50
CCc1c[nH]c2cc(OC(C)=O)ccc12	61
CCc1ccc2c(OC(C)=O)c[nH]c2c1	70
Nc1ccc(-c2ccc(CCO)o2)cc1	142
COc1ccc(-c2ccc(CN)o2)cc1	198
CN(C)c1ccc(Oc2ccccc2)o1	251

C10H12O3 (±1 kJ/mol):

isomer	enthalpy above the lowest of these (kJ/mol)
COC/C=C/[C@@H](C=O)c1ccco1	0
COC/C=C\[C@@H](C=O)c1ccco1	3

C2H6ClPS (±1 kJ/mol):

isomer	enthalpy above the lowest of these (kJ/mol)
CSC[P@@H]Cl	0
CS[P@@H]CCl	29

C5H6FNO (±0.8 kJ/mol):

isomer	enthalpy above the lowest of these (kJ/mol)
C=C[C@@H]1C(=O)N[C@H]1F	0
C=C[C@@H]1C(=O)N[C@@H]1F	2

C13H9NO2 (±3 kJ/mol):

isomer	enthalpy above the lowest of these (kJ/mol)
N#Cc1ccc(-c2ccc([C@@H]3CO3)o2)cc1	0
C#CCOC(=O)/C=C/c1ccc(C#N)cc1	40

C13H15N (±1 kJ/mol):

isomer	enthalpy above the lowest of these (kJ/mol)
CC/C=C/C=C/C=C/c1ccncc1	0
CC/C=C/C=C\C=C\c1ccncc1	6
CC/C=C/C=C/C=C\c1ccncc1	10
CC/C=C/C=C\C=C/c1ccncc1	17

C11H11F3O2 (±1.1 kJ/mol):

isomer	enthalpy above the lowest of these (kJ/mol)
O[C@@H](Cc1ccc(C(F)(F)F)cc1)[C@H]1CO1	0
O[C@@H](Cc1ccc(C(F)(F)F)cc1)[C@@H]1CO1	2